## Reaction enthalpies from bond strengths (calculated, isolated molecules, 298.15 K, bond dissociation enthalpies in kJ/mol, from a machine-learned potential, ±2 kJ/mol)

C=Cc1cc(C)c[nH]1 + methane, C -> propene, C=CC + Cc1cc[nH]c1: ΔH 37.8 kJ/mol
  broken: C-C in C=Cc1cc(C)c[nH]1 522.4, C-H in methane, C 438.0
  formed: C-C in propene, C=CC 423.0, C-H in Cc1cc[nH]c1 499.6